A distorted molecule, calculated positions (Å), displacements from the relaxed shape (Å), forces (kJ/mol/Å, ±0.9) and work on the way back, half of force times distance (kJ/mol). Atoms in the order of the SMILES, hydrogens last

CC(=O)C[C@@H](Br)CCC=O

Positions:
C1 0.051 2.082 1.679
C2 1.176 1.627 0.780
O3 2.252 1.885 1.324
C4 0.852 1.363 -0.990
C5 0.051 0.298 -1.103
Br6 -0.349 0.032 -2.918
C7 0.420 -1.227 -0.354
C8 -0.520 -2.241 -0.560
C9 -1.681 -2.041 0.535
O10 -1.702 -1.098 1.142
H11 -0.423 2.673 1.211
H12 -0.469 1.068 1.578
H13 0.165 2.411 2.513
H14 0.439 2.382 -1.150
H15 1.645 1.178 -1.263
H16 -1.108 0.500 -0.503
H17 0.929 -0.901 0.687
H18 1.173 -1.214 -0.959
H19 -0.816 -2.276 -1.496
H20 -0.018 -3.232 0.030
H21 -2.115 -2.789 0.600

Displacements:
C1 0.070 0.084 0.140
C2 0.017 -0.078 0.131
O3 -0.044 0.195 0.256
C4 -0.016 -0.055 -0.174
C5 0.124 0.062 -0.119
Br6 0.140 -0.009 -0.024
C7 -0.102 -0.169 0.100
C8 -0.086 -0.005 -0.099
C9 -0.118 0.065 0.014
O10 0.008 0.071 -0.129
H11 0.246 -0.070 0.132
H12 0.141 -0.023 -0.098
H13 -0.167 0.061 0.009
H14 0.025 0.076 0.108
H15 -0.169 -0.046 0.055
H16 -0.070 0.063 0.026
H17 0.085 -0.030 0.113
H18 -0.242 0.081 0.073
H19 0.053 0.119 -0.044
H20 -0.108 -0.068 0.248
H21 0.166 0.154 0.067

Forces:
C1 212.8 -1337.0 -585.8
C2 193.6 330.4 138.1
O3 8.6 -168.8 -240.6
C4 -861.0 761.0 963.8
C5 -937.5 -541.3 386.1
Br6 -35.1 -51.4 -150.3
C7 94.5 705.8 276.7
C8 -15.1 -303.3 792.8
C9 935.2 497.8 -759.4
O10 -112.5 683.2 524.3
H11 -664.4 741.3 -631.4
H12 -59.0 141.2 113.6
H13 249.4 287.7 948.4
H14 33.2 -88.0 -56.9
H15 1407.4 -216.4 -520.9
H16 307.7 -21.4 -201.1
H17 -179.2 -115.9 -187.9
H18 505.0 -165.9 -316.9
H19 -137.8 -113.8 -436.1
H20 -121.8 176.2 -236.3
H21 -823.9 -1201.4 180.0

Work:
C1 89.7
C2 2.2
O3 47.4
C4 97.9
C5 97.9
Br6 0.4
C7 50.6
C8 37.8
C9 44.3
O10 10.0
H11 149.3
H12 11.3
H13 7.8
H14 6.0
H15 128.3
H16 14.1
H17 16.5
H18 79.4
H19 0.8
H20 28.7
H21 154.9

Sum of the work: 1075.4 kJ/mol. Energy above the relaxed shape: 1040.7 kJ/mol